Bonds broken and formed (calculated, isolated molecules, 298.15 K, bond dissociation enthalpies in kcal/mol, ±0.5 kcal/mol)

C=CS(=O)(=O)CCCC(=O)O + ammonia (N) → hydroxylamine (NO) + C=CS(=O)(=O)CCCC=O
Broken: O-C in C=CS(=O)(=O)CCCC(=O)O 110.0, N-H in ammonia (N) 107.2
Formed: O-N in hydroxylamine (NO) 63.6, C-H in C=CS(=O)(=O)CCCC=O 90.1
ΔH = 217.2 - 153.7 = 63.5 kcal/mol